**Conformers, calculated (gas phase, atoms numbered as in the SMILES, hydrogens last, ±0.4 kJ/mol)**

**CS[C@H](C)Cl**

conformer: shape; ΔE (kJ/mol)
- 1: C1-S2-C3-C4 -174°; 0.00
- 2: C1-S2-C3-C4 59°; 3.59
- 3: C1-S2-C3-C4 -71°; 11.50

**CS[C@H](Cl)CC(=O)O**

conformer: shape | ΔE (kJ/mol)
- 1: C1-S2-C3-Cl4 -64°; S2-C3-C5-C6 -167°; C3-C5-C6-O7 27°; C5-C6-O8-H15 -177° | 0.00
- 2: C1-S2-C3-Cl4 -71°; S2-C3-C5-C6 -76°; C3-C5-C6-O7 -30°; C5-C6-O8-H15 177° | 1.46
- 3: C1-S2-C3-Cl4 70°; S2-C3-C5-C6 -53°; C3-C5-C6-O7 121°; C5-C6-O8-H15 179° | 1.87
- 4: C1-S2-C3-Cl4 65°; S2-C3-C5-C6 -164°; C3-C5-C6-O7 27°; C5-C6-O8-H15 -177° | 3.10
- 5: C1-S2-C3-Cl4 65°; S2-C3-C5-C6 -62°; C3-C5-C6-O7 -51°; C5-C6-O8-H15 179° | 3.13

**CS[C@H](Cl)CC(C)=O**

- 1: C1-S2-C3-Cl4 -64°; S2-C3-C5-C6 -168°; C3-C5-C6-C7 -148° | 0.00
- 2: C1-S2-C3-Cl4 -70°; S2-C3-C5-C6 -74°; C3-C5-C6-C7 140° | 1.82
- 3: C1-S2-C3-Cl4 67°; S2-C3-C5-C6 -164°; C3-C5-C6-C7 -147° | 3.93
- 4: C1-S2-C3-Cl4 72°; S2-C3-C5-C6 -51°; C3-C5-C6-C7 -58° | 4.52
- 5: C1-S2-C3-Cl4 62°; S2-C3-C5-C6 -63°; C3-C5-C6-C7 123° | 5.22

**CS[C@H](Cl)CCCO**

- 1: C1-S2-C3-Cl4 -66°; S2-C3-C5-C6 -58°; C3-C5-C6-C7 -60°; C5-C6-C7-O8 67°; C6-C7-O8-H19 39° | 0.00
- 2: C1-S2-C3-Cl4 -66°; S2-C3-C5-C6 179°; C3-C5-C6-C7 63°; C5-C6-C7-O8 -66°; C6-C7-O8-H19 -51° | 0.13
- 3: C1-S2-C3-Cl4 69°; S2-C3-C5-C6 -53°; C3-C5-C6-C7 -64°; C5-C6-C7-O8 65°; C6-C7-O8-H19 49° | 2.03
- 4: C1-S2-C3-Cl4 -64°; S2-C3-C5-C6 -175°; C3-C5-C6-C7 173°; C5-C6-C7-O8 -61°; C6-C7-O8-H19 -69° | 2.69
- 5: C1-S2-C3-Cl4 -65°; S2-C3-C5-C6 -60°; C3-C5-C6-C7 -51°; C5-C6-C7-O8 -51°; C6-C7-O8-H19 -67° | 2.95